A relaxed molecule: calculated positions (Å); atoms in the order of the SMILES, hydrogens last

atom	x (Å)	y (Å)	z (Å)
C1	2.826	-1.037	-2.728
C2	1.668	-0.689	-2.178
C3	1.499	-0.539	-0.707
O4	0.731	0.571	-0.433
C5	0.702	0.923	0.904
C6	-0.436	1.262	1.496
C7	-1.762	1.214	0.813
C8	-2.877	0.884	1.767
O9	-2.789	0.807	2.964
O10	-4.037	0.696	1.108
N11	0.774	-1.800	-0.187
O12	1.496	-2.727	0.138
O13	-0.441	-1.790	-0.174
H14	2.921	-1.155	-3.796
H15	3.705	-1.217	-2.124
H16	0.777	-0.510	-2.765
H17	2.446	-0.556	-0.166
H18	1.666	0.931	1.400
H19	-0.398	1.581	2.527
H20	-1.759	0.479	0.009
H21	-2.012	2.173	0.354
H22	-4.702	0.497	1.779

SMILES: C=C[C@@H](O/C=C\CC(=O)O)[N+](=O)[O-]